Proton affinities of CC(=O)Cc1c[nH]c2ccccc12, calculated (isolated molecules, 298.15 K, ±0.6 kcal/mol)

ion formed: atom | proton affinity (kcal/mol)
CC(=[OH+])Cc1c[nH]c2ccccc12: O | 209.3